Conformers (calculated, isolated molecules, atoms numbered as in the SMILES, hydrogens last, machine-learned potential, ±0.4 kJ/mol)

CSCC(=O)O[C@@H](C)CO:

| conformer | shape | relative energy (kJ/mol) |
| --- | --- | --- |
| 1 | C1-S2-C3-C4 71°; S2-C3-C4-O5 -87°; C3-C4-O6-C7 -174°; C4-O6-C7-C8 148°; O6-C7-C9-O10 55°; hydrogen bond O10-H···O5 2.12 Å | 0.00 |
| 2 | C1-S2-C3-C4 -81°; S2-C3-C4-O5 -98°; C3-C4-O6-C7 -176°; C4-O6-C7-C8 80°; O6-C7-C9-O10 61° | 2.96 |
| 3 | C1-S2-C3-C4 80°; S2-C3-C4-O5 97°; C3-C4-O6-C7 180°; C4-O6-C7-C8 170°; O6-C7-C9-O10 98°; hydrogen bond O10-H···O5 1.94 Å | 3.45 |
| 4 | C1-S2-C3-C4 69°; S2-C3-C4-O5 -11°; C3-C4-O6-C7 178°; C4-O6-C7-C8 81°; O6-C7-C9-O10 61° | 4.63 |
| 5 | C1-S2-C3-C4 70°; S2-C3-C4-O5 -15°; C3-C4-O6-C7 179°; C4-O6-C7-C8 83°; O6-C7-C9-O10 -62° | 6.33 |

N#C[C@@H](O)/C=C/C(=O)[C@H]1CO1:

| conformer | shape | relative energy (kJ/mol) |
| --- | --- | --- |
| 1 | C2-C3-O4-H13 66°; C2-C3-C5-C6 3°; C5-C6-C7-O8 0°; C6-C7-C9-C10 -44° | 0.00 |
| 2 | C2-C3-O4-H13 -59°; C2-C3-C5-C6 -124°; C5-C6-C7-O8 163°; C6-C7-C9-C10 -47° | 6.90 |
| 3 | C2-C3-O4-H13 63°; C2-C3-C5-C6 -1°; C5-C6-C7-O8 -175°; C6-C7-C9-C10 -135° | 13.40 |
| 4 | C2-C3-O4-H13 -63°; C2-C3-C5-C6 9°; C5-C6-C7-O8 -171°; C6-C7-C9-C10 -141° | 15.50 |
| 5 | C2-C3-O4-H13 57°; C2-C3-C5-C6 -133°; C5-C6-C7-O8 -175°; C6-C7-C9-C10 -133° | 15.70 |

N#C[C@@H](O)/C=C\C(=O)[C@@H]1CO1:

| conformer | shape | relative energy (kJ/mol) |
| --- | --- | --- |
| 1 | C2-C3-O4-H13 -166°; C2-C3-C5-C6 165°; C5-C6-C7-O8 20°; C6-C7-C9-C10 46°; hydrogen bond O4-H···O8 1.99 Å | 0.00 |
| 2 | C2-C3-O4-H13 61°; C2-C3-C5-C6 -68°; C5-C6-C7-O8 -14°; C6-C7-C9-C10 51°; hydrogen bond O4-H···O8 1.84 Å | 1.46 |
| 3 | C2-C3-O4-H13 -161°; C2-C3-C5-C6 107°; C5-C6-C7-O8 3°; C6-C7-C9-C10 48° | 12.46 |